Electron affinities of radicals, computed (gas phase, 298.15 K, ±2 kJ/mol):

radical: anion | electron affinity (kJ/mol)
[NH]c1ccc(Cc2ccccc2)cc1: [NH-]c1ccc(Cc2ccccc2)cc1 | 163
[O]c1ccc(F)c2nncc(CO)c12: [O-]c1ccc(F)c2nncc(CO)c12 | 305